**House of single atoms of Li, Li16, computed**

Start (Å):
Li -3.37 0.02 -0.00
Li -1.80 -0.07 -0.11
Li -0.18 0.04 0.05
Li 1.31 0.13 0.05
Li 3.03 0.17 -0.02
Li 3.40 1.17 -0.01
Li 3.36 2.78 0.06
Li 3.32 4.34 -0.03
Li 2.38 5.49 -0.02
Li 1.27 6.45 -0.01
Li 0.21 7.81 0.02
Li -1.00 6.89 0.04
Li -2.13 5.84 -0.10
Li -3.20 4.75 -0.06
Li -3.32 3.09 -0.02
Li -3.42 1.55 -0.08

Relaxed: Li16
Energy released: 41.6 eV, ±2%

Relaxed positions (Å):
Li -1.58 1.01 1.68
Li -1.57 1.88 -1.12
Li 1.50 0.58 2.60
Li 1.24 2.16 -2.21
Li 0.61 -0.22 -0.23
Li 3.24 1.33 0.01
Li 0.77 2.43 0.57
Li 2.68 4.39 -0.71
Li 2.74 3.39 2.25
Li 0.49 5.37 1.05
Li 1.24 7.03 -1.36
Li -1.81 6.67 -0.28
Li -0.28 4.58 -1.48
Li -3.12 4.15 -1.95
Li -2.10 3.88 0.81
Li -4.16 1.82 0.14


**Snake of single atoms of Br and K, K6Br6**

Start (Å):
Br (0.00, 0.10, -0.07); Br (1.84, 2.89, 0.04); K (4.40, 4.41, 0.07); K (6.86, 2.28, 0.08); Br (8.65, -0.45, 0.02); K (10.53, -3.08, 0.08); Br (13.27, -4.39, 0.00); K (15.59, -1.81, 0.03); Br (17.39, 0.97, -0.01); K (19.24, 3.57, 0.06); Br (22.17, 3.98, -0.03); K (24.10, 1.52, 0.04)

Relaxed: K6Br6
Energy released: 192 kcal/mol, ±2%

Heated to 2200 K, 1.5 ps at each temperature: K4Br4 and K2Br2


**Spider of single atoms of O and Si, Si19O20**

Start (Å):
O 1.80 0.04 0.04
Si 1.05 1.27 -0.01
O -0.36 1.49 0.11
Si -1.36 0.68 0.08
O -1.40 -0.56 -0.14
Si -0.38 -1.43 -0.13
O 0.96 -1.30 -0.00
Si 2.80 1.20 0.82
O 4.08 1.77 1.25
Si 5.10 2.11 0.07
O 5.93 2.48 -1.16
Si 1.24 2.87 0.82
O 1.65 4.25 1.31
Si 1.93 5.03 0.23
O 2.43 5.90 -1.10
Si -1.12 2.83 0.77
O -1.66 3.95 1.14
Si -2.20 5.00 -0.06
O -2.64 5.90 -1.11
Si -2.87 1.13 0.82
O -4.07 1.68 1.26
Si -4.91 2.19 0.10
O -6.04 2.61 -1.02
Si -2.92 -1.21 0.74
O -4.05 -1.71 1.48
Si -5.09 -2.18 0.05
O -6.02 -2.49 -1.05
Si -1.19 -2.84 0.74
O -1.63 -4.09 1.39
Si -2.02 -5.06 -0.00
O -2.39 -6.00 -1.08
Si 1.30 -2.82 0.77
O 1.75 -4.11 1.33
Si 2.11 -5.06 0.16
O 2.50 -5.99 -1.07
Si 2.92 -1.16 0.74
O 4.03 -1.77 1.31
Si 5.15 -2.15 0.10
O 6.10 -2.51 -1.07

Relaxed: Si18O19 and SiO (silicon monoxide)
Energy released: 1892 kcal/mol, ±2%

Relaxed positions (Å):
O (1.93, 1.72, -2.67); Si (1.03, 2.02, -4.13); O (0.31, 0.30, -4.11); Si (-1.00, -0.06, -3.33); O (-1.28, -1.57, -2.89); Si (-0.66, -2.73, -1.86); O (0.88, -2.23, -1.44); Si (2.48, 2.03, -1.22); O (3.84, 2.90, -1.16); Si (4.70, 3.68, 0.06); O (4.00, 3.06, 1.39); Si (0.94, 2.82, 0.42); O (1.53, 2.48, 1.89); Si (3.07, 2.21, 2.46); O (3.37, 2.11, 3.93); Si (-1.15, 1.91, 0.08); O (-2.15, 2.67, -1.10); Si (-1.17, 1.92, -2.18); O (-0.34, 2.75, -3.24); Si (-2.39, 0.88, 1.76); O (-1.45, 0.45, 3.15); Si (-2.49, 1.49, 3.88); O (-2.78, 2.01, 5.27); Si (-3.40, -0.98, 0.78); O (-4.91, -1.66, 1.19); Si (-5.29, -1.15, -0.33); O (-6.49, -1.25, -1.24); Si (-1.47, -2.23, 0.35); O (-0.82, -3.37, 1.36); Si (-3.83, -5.02, 0.82); O (-4.35, -6.39, 1.20); Si (1.14, -1.58, 0.06); O (-0.36, -0.96, 0.45); Si (0.82, -3.36, 1.60); O (1.62, -4.28, 2.48); Si (2.86, 0.01, -0.04); O (3.30, 0.57, 1.64); Si (4.59, -0.48, 1.31); O (5.90, -0.75, 1.99)

Heated to 2200 K, 1.5 ps at each temperature: Si19O20